## Proton affinities (computed, isolated molecules, 298.15 K, ±0.02 eV)

### CC(CN)CCl

ion formed: atom; proton affinity (eV)
CC(C[NH3+])CCl: N; 9.599

### CC(=O)NN1C=CNC=C1

CC(=O)N[NH+]1C=CNC=C1: N; 9.769
CC(=[OH+])NN1C=CNC=C1: O; 9.767
CC(=O)NN1C=C[NH2+]C=C1: N; 9.399

### CC(=O)OC=CC(F)C=O

CC(=O)OC=CC(F)C=[OH+]: O; 8.547

### CN(C)C=NC(=O)CCCl

CN(C)C=[NH+]C(=O)CCCl: N; 10.053
CN(C)C=NC(=[OH+])CCCl: O; 9.760

### CCC1CCN1

CCC1CC[NH2+]1: N; 9.906

### FC(F)(F)OC1COCO1

FC(F)(F)OC1C[OH+]CO1: O; 7.776
FC(F)(F)OC1COC[OH+]1: O; 7.724